Computed proton affinities of CC(=O)CCC(=O)N(C)CCC(C)=O (isolated molecules, 298.15 K, machine-learned potential, ±2 kJ/mol)

ion formed: atom, proton affinity (kJ/mol)
- CC(=O)CCC(=[OH+])N(C)CCC(C)=O: O, 961